Acidities of N#Cn1nccc1NN (calculated, gas phase, 298.15 K, ±0.5 kcal/mol)

| ion formed | atom | deprotonation enthalpy (kcal/mol) |
| --- | --- | --- |
| N#Cn1nccc1[N-]N | N | 340.9 |
| N#Cn1nccc1N[NH-] | N | 365.7 |